## Conformers, calculated (isolated molecules, atoms numbered as in the SMILES, hydrogens last, ±0.4 kJ/mol)

### NC(=O)COC(=O)c1cccc(C2CC2)c1

| conformer | shape | energy above the lowest (kJ/mol) |
| --- | --- | --- |
| 1 | H17-N1-C2-O3 3°; N1-C2-C4-O5 -59°; C2-C4-O5-C6 88°; C4-O5-C6-O7 -5°; O5-C6-C8-C9 -1°; hydrogen bond N1-H···O7 2.05 Å | 0.00 |
| 2 | H17-N1-C2-O3 171°; N1-C2-C4-O5 -60°; C2-C4-O5-C6 88°; C4-O5-C6-O7 -5°; O5-C6-C8-C9 -1°; hydrogen bond N1-H···O7 2.05 Å | 0.62 |
| 3 | H17-N1-C2-O3 -169°; N1-C2-C4-O5 59°; C2-C4-O5-C6 -88°; C4-O5-C6-O7 4°; O5-C6-C8-C9 179°; hydrogen bond N1-H···O7 2.06 Å | 4.76 |
| 4 | H17-N1-C2-O3 -2°; N1-C2-C4-O5 -4°; C2-C4-O5-C6 180°; C4-O5-C6-O7 -1°; O5-C6-C8-C9 -180° | 5.82 |
| 5 | H17-N1-C2-O3 177°; N1-C2-C4-O5 -7°; C2-C4-O5-C6 -91°; C4-O5-C6-O7 0°; O5-C6-C8-C9 2° | 6.07 |

### NC(=O)COC(=O)c1cccc(CO)c1

| conformer | shape | energy above the lowest (kJ/mol) |
| --- | --- | --- |
| 1 | H16-N1-C2-O3 0°; N1-C2-C4-O5 -4°; C2-C4-O5-C6 172°; C4-O5-C6-O7 0°; O5-C6-C8-C9 175° | 0.00 |
| 2 | H16-N1-C2-O3 -180°; N1-C2-C4-O5 8°; C2-C4-O5-C6 -172°; C4-O5-C6-O7 1°; O5-C6-C8-C9 6° | 0.84 |
| 3 | H16-N1-C2-O3 175°; N1-C2-C4-O5 -7°; C2-C4-O5-C6 -89°; C4-O5-C6-O7 -1°; O5-C6-C8-C9 3° | 1.21 |
| 4 | H16-N1-C2-O3 -175°; N1-C2-C4-O5 4°; C2-C4-O5-C6 94°; C4-O5-C6-O7 1°; O5-C6-C8-C9 -3° | 2.97 |
| 5 | H16-N1-C2-O3 3°; N1-C2-C4-O5 -1°; C2-C4-O5-C6 -104°; C4-O5-C6-O7 -3°; O5-C6-C8-C9 179° | 3.47 |

### NC(=O)COC(=O)c1cccc([N+](=O)[O-])c1

| conformer | shape | energy above the lowest (kJ/mol) |
| --- | --- | --- |
| 1 | H17-N1-C2-O3 0°; N1-C2-C4-O5 4°; C2-C4-O5-C6 -175°; C4-O5-C6-O7 1°; O5-C6-C8-C9 -177° | 0.00 |
| 2 | H17-N1-C2-O3 -171°; N1-C2-C4-O5 62°; C2-C4-O5-C6 -88°; C4-O5-C6-O7 3°; O5-C6-C8-C9 -1°; hydrogen bond N1-H···O7 2.09 Å | 1.37 |
| 3 | H17-N1-C2-O3 167°; N1-C2-C4-O5 -57°; C2-C4-O5-C6 88°; C4-O5-C6-O7 -4°; O5-C6-C8-C9 -178°; hydrogen bond N1-H···O7 2.09 Å | 1.44 |
| 4 | H17-N1-C2-O3 -172°; N1-C2-C4-O5 11°; C2-C4-O5-C6 86°; C4-O5-C6-O7 -1°; O5-C6-C8-C9 177° | 1.68 |
| 5 | H17-N1-C2-O3 1°; N1-C2-C4-O5 -11°; C2-C4-O5-C6 168°; C4-O5-C6-O7 -2°; O5-C6-C8-C9 -8° | 3.76 |

### NC(=O)c1cccc(C(=O)OCC(F)(F)F)c1

| conformer | shape | energy above the lowest (kJ/mol) |
| --- | --- | --- |
| 1 | H18-N1-C2-O3 -162°; N1-C2-C4-C5 -164°; C7-C8-C9-O10 178°; C8-C9-O11-C12 180°; C9-O11-C12-C13 179° | 0.00 |
| 2 | H18-N1-C2-O3 -162°; N1-C2-C4-C5 -163°; C7-C8-C9-O10 -2°; C8-C9-O11-C12 180°; C9-O11-C12-C13 179° | 0.24 |
| 3 | H18-N1-C2-O3 -8°; N1-C2-C4-C5 -163°; C7-C8-C9-O10 180°; C8-C9-O11-C12 177°; C9-O11-C12-C13 -102° | 1.14 |
| 4 | H18-N1-C2-O3 -159°; N1-C2-C4-C5 21°; C7-C8-C9-O10 1°; C8-C9-O11-C12 -180°; C9-O11-C12-C13 -177° | 3.52 |
| 5 | H18-N1-C2-O3 10°; N1-C2-C4-C5 -21°; C7-C8-C9-O10 178°; C8-C9-O11-C12 -180°; C9-O11-C12-C13 180° | 4.13 |